Heats of reaction, calculated (gas phase, 298.15 K, ±0.8 kcal/mol)

reaction: type, ΔH (kcal/mol)
- NCC(CB(O)O)c1ccc(N)cc1 + O[N+](=O)[O-] (nitric acid) → NCC(CB(O)O)c1ccc(N)cc1[N+](=O)[O-] + O (water): nitration of the aromatic ring with nitric acid, -26.1
- NCC(CB(O)O)c1ccc(N)cc1 + C (methane) → CCN (ethylamine) + Nc1ccc(CCB(O)O)cc1: exchange of groups with methane, 6.1
- NCC(CB(O)O)c1ccc(N)cc1 + ClCl (chlorine) → NCC(CB(O)O)c1ccc(N)cc1Cl + Cl (hydrogen chloride): chlorination of the aromatic ring, -28.5
- NCC(CB(O)O)c1ccc(N)cc1 + ClCl (chlorine) → Nc1ccc(C(CB(O)O)C(N)Cl)cc1 + Cl (hydrogen chloride): chlorination of a saturated carbon, -35.6